## Conformers (calculated, gas phase, atoms numbered as in the SMILES, hydrogens last, machine-learned potential, ±0.4 kJ/mol)

### CSc1cccc(NCO)c1

conformer: shape, relative energy (kJ/mol)
- 1: C1-S2-C3-C4 179°; C6-C7-N8-C9 155°; C7-N8-C9-O10 83°; N8-C9-O10-H21 46°, 0.0
- 2: C1-S2-C3-C4 2°; C6-C7-N8-C9 21°; C7-N8-C9-O10 66°; N8-C9-O10-H21 -61°, 0.2
- 3: C1-S2-C3-C4 -58°; C6-C7-N8-C9 -159°; C7-N8-C9-O10 66°; N8-C9-O10-H21 -65°, 4.3
- 4: C1-S2-C3-C4 127°; C6-C7-N8-C9 -160°; C7-N8-C9-O10 65°; N8-C9-O10-H21 -59°, 4.9
- 5: C1-S2-C3-C4 123°; C6-C7-N8-C9 -24°; C7-N8-C9-O10 83°; N8-C9-O10-H21 47°, 6.7

### CSc1cccc(NCOC(C)=O)c1

- 1: C1-S2-C3-C4 -2°; C6-C7-N8-C9 171°; C7-N8-C9-O10 -63°; N8-C9-O10-C11 -69°; C9-O10-C11-C12 177°, 0.0
- 2: C1-S2-C3-C4 180°; C6-C7-N8-C9 11°; C7-N8-C9-O10 65°; N8-C9-O10-C11 70°; C9-O10-C11-C12 -179°, 0.5
- 3: C1-S2-C3-C4 176°; C6-C7-N8-C9 13°; C7-N8-C9-O10 64°; N8-C9-O10-C11 69°; C9-O10-C11-C12 -178°, 0.5
- 4: C1-S2-C3-C4 1°; C6-C7-N8-C9 10°; C7-N8-C9-O10 65°; N8-C9-O10-C11 70°; C9-O10-C11-C12 -179°, 1.0
- 5: C1-S2-C3-C4 56°; C6-C7-N8-C9 14°; C7-N8-C9-O10 64°; N8-C9-O10-C11 69°; C9-O10-C11-C12 -178°, 4.8